Enthalpies of isomers (computed, isolated molecules, 298.15 K):

C4H9NO4Si (±0.02 eV)

{"isomer": "CC(=O)N[SiH2]OCC(=O)O", "delta_h_relative_to_the_lowest_isomer_listed_ev": 0.000}
{"isomer": "COC(=O)CO[SiH2]C(N)=O", "delta_h_relative_to_the_lowest_isomer_listed_ev": 1.495}

C6H3F2N3 (±0.02 eV)

{"isomer": "N#Cc1c(N)cnc(F)c1F", "delta_h_relative_to_the_lowest_isomer_listed_ev": 0.000}
{"isomer": "N#Cc1nccc(C(F)F)n1", "delta_h_relative_to_the_lowest_isomer_listed_ev": 0.110}
{"isomer": "N#Cc1ccnc(C(F)F)n1", "delta_h_relative_to_the_lowest_isomer_listed_ev": 0.131}
{"isomer": "N#Cc1ccnnc1C(F)F", "delta_h_relative_to_the_lowest_isomer_listed_ev": 1.066}

C4H11NOSi (±0.007 eV)

{"isomer": "N[C@H](C[SiH3])[C@H]1CO1", "delta_h_relative_to_the_lowest_isomer_listed_ev": 0.000}
{"isomer": "N[C@H](C[SiH3])[C@@H]1CO1", "delta_h_relative_to_the_lowest_isomer_listed_ev": 0.015}